Binding of pairs of molecules (computed, isolated molecules, best geometry found, against the relaxed molecules far apart, machine-learned potential, ±0.1 kcal/mol)

pair: interaction energy (kcal/mol) | closest contact
- NC[P@@H]O with S: -1.7 | N···H 2.18 Å
- Cc1cnc[nH]1 with S: -4.9 | N···H 2.14 Å